Computed bond lengths and angles (isolated molecules, atoms numbered as in the SMILES, hydrogens last)

C=C[C@@H](CC(C)=O)O/C=C\[Si](C)(C)C

{"bond": "C1=C2", "length_angstrom": 1.330}
{"bond": "C2-C3", "length_angstrom": 1.500}
{"bond": "C3-C4", "length_angstrom": 1.521}
{"bond": "C4-C5", "length_angstrom": 1.517}
{"bond": "C5-C6", "length_angstrom": 1.507}
{"bond": "C5=O7", "length_angstrom": 1.210}
{"bond": "C3-O8", "length_angstrom": 1.421}
{"bond": "O8-C9", "length_angstrom": 1.366}
{"bond": "C9=C10", "length_angstrom": 1.335}
{"bond": "C10-Si11", "length_angstrom": 1.867}
{"bond": "Si11-C12", "length_angstrom": 1.868}
{"bond": "Si11-C13", "length_angstrom": 1.868}
{"bond": "Si11-C14", "length_angstrom": 1.867}
{"bond": "C1-H15", "length_angstrom": 1.080}
{"bond": "C1-H16", "length_angstrom": 1.081}
{"bond": "C2-H17", "length_angstrom": 1.084}
{"bond": "C3-H18", "length_angstrom": 1.097}
{"bond": "C4-H19", "length_angstrom": 1.088}
{"bond": "C4-H20", "length_angstrom": 1.093}
{"bond": "C6-H21", "length_angstrom": 1.091}
{"bond": "C6-H22", "length_angstrom": 1.085}
{"bond": "C6-H23", "length_angstrom": 1.090}
{"bond": "C9-H24", "length_angstrom": 1.086}
{"bond": "C10-H25", "length_angstrom": 1.084}
{"bond": "C12-H26", "length_angstrom": 1.091}
{"bond": "C12-H27", "length_angstrom": 1.090}
{"bond": "C12-H28", "length_angstrom": 1.091}
{"bond": "C13-H29", "length_angstrom": 1.091}
{"bond": "C13-H30", "length_angstrom": 1.091}
{"bond": "C13-H31", "length_angstrom": 1.091}
{"bond": "C14-H32", "length_angstrom": 1.091}
{"bond": "C14-H33", "length_angstrom": 1.091}
{"bond": "C14-H34", "length_angstrom": 1.090}

{"angle": "C1-C2-C3", "value_degrees": 124.4}
{"angle": "C2-C3-C4", "value_degrees": 111.4}
{"angle": "C2-C3-O8", "value_degrees": 112.4}
{"angle": "C4-C3-O8", "value_degrees": 105.9}
{"angle": "C3-C4-C5", "value_degrees": 113.2}
{"angle": "C4-C5-C6", "value_degrees": 117.9}
{"angle": "C4-C5-O7", "value_degrees": 120.4}
{"angle": "C6-C5-O7", "value_degrees": 121.7}
{"angle": "C3-O8-C9", "value_degrees": 115.6}
{"angle": "O8-C9-C10", "value_degrees": 120.8}
{"angle": "C9-C10-Si11", "value_degrees": 124.0}
{"angle": "C10-Si11-C12", "value_degrees": 109.8}
{"angle": "C10-Si11-C13", "value_degrees": 107.3}
{"angle": "C10-Si11-C14", "value_degrees": 110.1}

C=C[C@@H](CC)O/C=C\B(O)O

{"bond": "C1=C2", "length_angstrom": 1.331}
{"bond": "C2-C3", "length_angstrom": 1.495}
{"bond": "C3-C4", "length_angstrom": 1.518}
{"bond": "C4-C5", "length_angstrom": 1.522}
{"bond": "C3-O6", "length_angstrom": 1.438}
{"bond": "O6-C7", "length_angstrom": 1.364}
{"bond": "C7=C8", "length_angstrom": 1.338}
{"bond": "C8-B9", "length_angstrom": 1.554}
{"bond": "B9-O10", "length_angstrom": 1.366}
{"bond": "B9-O11", "length_angstrom": 1.365}
{"bond": "C1-H12", "length_angstrom": 1.082}
{"bond": "C1-H13", "length_angstrom": 1.080}
{"bond": "C2-H14", "length_angstrom": 1.084}
{"bond": "C3-H15", "length_angstrom": 1.095}
{"bond": "C4-H16", "length_angstrom": 1.092}
{"bond": "C4-H17", "length_angstrom": 1.091}
{"bond": "C5-H18", "length_angstrom": 1.088}
{"bond": "C5-H19", "length_angstrom": 1.090}
{"bond": "C5-H20", "length_angstrom": 1.088}
{"bond": "C7-H21", "length_angstrom": 1.084}
{"bond": "C8-H22", "length_angstrom": 1.081}
{"bond": "O10-H23", "length_angstrom": 0.962}
{"bond": "O11-H24", "length_angstrom": 0.959}

{"angle": "C1-C2-C3", "value_degrees": 123.5}
{"angle": "C2-C3-C4", "value_degrees": 112.5}
{"angle": "C2-C3-O6", "value_degrees": 110.2}
{"angle": "C4-C3-O6", "value_degrees": 106.2}
{"angle": "C3-C4-C5", "value_degrees": 112.9}
{"angle": "C3-O6-C7", "value_degrees": 115.8}
{"angle": "O6-C7-C8", "value_degrees": 121.6}
{"angle": "C7-C8-B9", "value_degrees": 124.2}
{"angle": "C8-B9-O10", "value_degrees": 122.9}
{"angle": "C8-B9-O11", "value_degrees": 118.5}
{"angle": "O10-B9-O11", "value_degrees": 118.6}